## Calculated effects of one substituent (isolated molecules, 298.15 K, ±0.02 eV)

### Bond dissociation enthalpy

substituent	molecule	product	bond dissociation enthalpy (eV)
methylsulfonyl	CC(CC(N)=O)S(C)(=O)=O	[CH2]C(CC(N)=O)S(C)(=O)=O + [H]	4.389
tert-butyl	CC(CC(N)=O)C(C)(C)C	[CH2]C(CC(N)=O)C(C)(C)C + [H]	4.392
methylthio	CSC(C)CC(N)=O	[CH2]C(CC(N)=O)SC + [H]	4.394
acetyl	CC(=O)C(C)CC(N)=O	[CH2]C(CC(N)=O)C(C)=O + [H]	4.394
isopropyl	CC(C)C(C)CC(N)=O	[CH2]C(CC(N)=O)C(C)C + [H]	4.396
H	CCCC(N)=O	[CH2]CCC(N)=O + [H]	4.408
hydroxymethyl	CC(CO)CC(N)=O	[CH2]C(CO)CC(N)=O + [H]	4.409
benzyl	CC(CC(N)=O)Cc1ccccc1	[CH2]C(CC(N)=O)Cc1ccccc1 + [H]	4.414
formyl	CC(C=O)CC(N)=O	[CH2]C(C=O)CC(N)=O + [H]	4.415
mercapto	CC(S)CC(N)=O	[CH2]C(S)CC(N)=O + [H]	4.416
vinyl	C=CC(C)CC(N)=O	[CH2]C(C=C)CC(N)=O + [H]	4.418
dimethoxyphosphoryl	COP(=O)(OC)C(C)CC(N)=O	[CH2]C(CC(N)=O)P(=O)(OC)OC + [H]	4.420
methoxycarbonyl	COC(=O)C(C)CC(N)=O	[CH2]C(CC(N)=O)C(=O)OC + [H]	4.433
methoxy	COC(C)CC(N)=O	[CH2]C(CC(N)=O)OC + [H]	4.439
ethynyl	C#CC(C)CC(N)=O	C#CC([CH2])CC(N)=O + [H]	4.452
hydroxy	CC(O)CC(N)=O	[CH2]C(O)CC(N)=O + [H]	4.459
nitro	CC(CC(N)=O)[N+](=O)[O-]	[CH2]C(CC(N)=O)[N+](=O)[O-] + [H]	4.462
trifluoromethyl	CC(CC(N)=O)C(F)(F)F	[CH2]C(CC(N)=O)C(F)(F)F + [H]	4.467
cyano	CC(C#N)CC(N)=O	[CH2]C(C#N)CC(N)=O + [H]	4.469
acetoxy	CC(=O)OC(C)CC(N)=O	[CH2]C(CC(N)=O)OC(C)=O + [H]	4.504

substituent	molecule	product	bond dissociation enthalpy (eV)
fluoro	O=C(NCF)OCF	O=[C]NCF + [O]CF	4.155
methoxy	COCOC(=O)NCF	COC[O] + O=[C]NCF	4.207
bromo	O=C(NCF)OCBr	O=[C]NCF + [O]CBr	4.222
acetoxy	CC(=O)OCOC(=O)NCF	CC(=O)OC[O] + O=[C]NCF	4.238
carbamoyl	NC(=O)COC(=O)NCF	NC(=O)C[O] + O=[C]NCF	4.282
formyl	O=CCOC(=O)NCF	[O]CC=O + O=[C]NCF	4.320
ethyl	CCCOC(=O)NCF	CCC[O] + O=[C]NCF	4.330
acetyl	CC(=O)COC(=O)NCF	CC(=O)C[O] + O=[C]NCF	4.336
hydroxymethyl	O=C(NCF)OCCO	O=[C]NCF + [O]CCO	4.336
mercapto	O=C(NCF)OCS	O=[C]NCF + [O]CS	4.353
dimethylamino	CN(C)COC(=O)NCF	CN(C)C[O] + O=[C]NCF	4.358
trifluoromethyl	O=C(NCF)OCC(F)(F)F	O=[C]NCF + [O]CC(F)(F)F	4.358
isopropyl	CC(C)COC(=O)NCF	CC(C)C[O] + O=[C]NCF	4.361
cyclopropyl	O=C(NCF)OCC1CC1	O=[C]NCF + [O]CC1CC1	4.362
ethynyl	C#CCOC(=O)NCF	C#CC[O] + O=[C]NCF	4.367
methylsulfonyl	CS(=O)(=O)COC(=O)NCF	CS(=O)(=O)C[O] + O=[C]NCF	4.374
phenyl	O=C(NCF)OCc1ccccc1	O=[C]NCF + [O]Cc1ccccc1	4.377
amino	NCOC(=O)NCF	NC[O] + O=[C]NCF	4.377
H	COC(=O)NCF	C[O] + O=[C]NCF	4.382
methoxycarbonyl	COC(=O)COC(=O)NCF	COC(=O)C[O] + O=[C]NCF	4.403

### Deprotonation enthalpy

substituent	molecule	product	deprotonation enthalpy (eV)
nitro	CC(=O)CC(=O)N(C)C[N+](=O)[O-]	CC(=O)CC(=O)N(C)[CH-][N+](=O)[O-]	14.731
acetyl	CC(=O)CC(=O)N(C)CC(C)=O	CC(=O)[CH-]N(C)C(=O)CC(C)=O	14.971
carboxy	CC(=O)CC(=O)N(C)CC(=O)O	CC(=O)CC(=O)N(C)[CH-]C(=O)O	15.121
formyl	CC(=O)CC(=O)N(C)CC=O	CC(=O)CC(=O)N(C)[CH-]C=O	15.159
methoxycarbonyl	COC(=O)CN(C)C(=O)CC(C)=O	COC(=O)[CH-]N(C)C(=O)CC(C)=O	15.214
methylsulfonyl	CC(=O)CC(=O)N(C)CS(C)(=O)=O	CC(=O)CC(=O)N(C)[CH-]S(C)(=O)=O	15.245
cyano	CC(=O)CC(=O)N(C)CC#N	CC(=O)CC(=O)N(C)[CH-]C#N	15.416
carbamoyl	CC(=O)CC(=O)N(C)CC(N)=O	CC(=O)CC(=O)N(C)[CH-]C(N)=O	15.473
methylsulfinyl	CC(=O)CC(=O)N(C)CS(C)=O	CC(=O)CC(=O)N(C)[CH-]S(C)=O	15.492